Tautomers, computed (isolated molecules, 298.15 K, from a machine-learned potential, ±0.4 kcal/mol)

tautomer A: tautomer B, ΔH (A to B) (kcal/mol), ΔG (A to B) (kcal/mol)
CC=NC(=O)C(O)O: C=CNC(O)C(=O)O, -4.4, -3.1
C=CNC(=O)C(O)O: C=CNC(O)C(=O)O, 2.5, 3.1
C=CNC(O)=C(O)O: C=CNC(O)C(=O)O, -25.0, -24.4
C=CN=C(O)C(O)O: C=CNC(O)C(=O)O, -10.7, -10.3